Reaction energies, calculated (gas phase, 298.15 K, machine-learned potential, ±0.5 kcal/mol)

reaction	type	heat of reaction (kcal/mol)	ΔG (kcal/mol)
C=CCC(F)F + C (methane) = C=CC (propene) + CC(F)F	exchange of groups with methane	1.4	-0.4
C=CCC(F)F + C=CC=C (1,3-butadiene) = FC(F)CC1CC=CCC1	Diels-Alder reaction with 1,3-butadiene	-39.5	-24.7